Calculated reaction energies (gas phase, 298.15 K, machine-learned potential, ±4 kJ/mol):

reaction	type	heat of reaction (kJ/mol)
C#Cc1nc(OC(C)=O)cc(C(C)=O)n1 + ClCl = C#Cc1nc(OC(C)=O)c(Cl)c(C(C)=O)n1 + Cl	chlorination of the aromatic ring	-92.4
C#Cc1nc(OC(C)=O)cc(C(C)=O)n1 + CN = C#Cc1nc(OC(C)=O)cc(C(C)=NC)n1 + O	imine formation with methylamine	-11.6
C#Cc1nc(OC(C)=O)cc(C(C)=O)n1 + C = C#Cc1nc(OC=O)cc(C(C)=O)n1 + CC	exchange of groups with methane	42.2
C#Cc1nc(OC(C)=O)cc(C(C)=O)n1 + ClCl = C#Cc1nc(OC(C)=O)cc(C(=O)CCl)n1 + Cl	chlorination of a saturated carbon	-97.1
C#Cc1nc(OC(C)=O)cc(N(C)C)n1 + C = C#C + CC(=O)Oc1cc(N(C)C)nc(C)n1	exchange of groups with methane	8.6
C#Cc1nc(OC(C)=O)cc(N(C)C)n1 + ClCl = C#Cc1nc(OC(C)=O)c(Cl)c(N(C)C)n1 + Cl	chlorination of the aromatic ring	-93.5
C#Cc1nc(OC(C)=O)cc(N(C)C)n1 + [H][H] = C=Cc1nc(OC(C)=O)cc(N(C)C)n1	hydrogenation of the C#C bond to C=C	-194.2
C#Cc1nc(OC(C)=O)cc(N(C)C)n1 + C = C#Cc1nc(OC=O)cc(N(C)C)n1 + CC	exchange of groups with methane	36.9